# Bonds broken and formed (calculated, isolated molecules, 298.15 K, bond dissociation enthalpies in kcal/mol, ±0.6 kcal/mol)

OC(CF)Cc1ccc(F)cc1 + hydrogen bromide (Br) -> FCBr + OCCc1ccc(F)cc1; broken C-C in OC(CF)Cc1ccc(F)cc1 89.0, Br-H in hydrogen bromide (Br) 87.2; formed C-Br in FCBr 69.8, C-H in OCCc1ccc(F)cc1 95.4; ΔH 176.2 - 165.2 = 11.0 kcal/mol

CC(=O)Nc1cc(C(N)=O)ccn1 + hydrogen chloride (Cl) -> acetyl chloride (CC(=O)Cl) + NC(=O)c1ccnc(N)c1; broken C-N in CC(=O)Nc1cc(C(N)=O)ccn1 88.3, Cl-H in hydrogen chloride (Cl) 103.0; formed C-Cl in acetyl chloride (CC(=O)Cl) 84.2, N-H in NC(=O)c1ccnc(N)c1 95.6; ΔH 191.3 - 179.8 = 11.5 kcal/mol